Computed bond dissociation enthalpy by substituent (isolated molecules, 298.15 K, from a machine-learned potential, ±0.02 eV)

substituent: molecule, product, bond dissociation enthalpy (eV)
- hydroxymethyl: CCCC(C)CCO, CC[CH]C(C)CCO + [H], 4.258
- aminomethyl: CCCC(C)CCN, CC[CH]C(C)CCN + [H], 4.265
- amino: CCCC(C)CN, CC[CH]C(C)CN + [H], 4.266
- methyl: CCCC(C)CC, CC[CH]C(C)CC + [H], 4.266
- cyclopropyl: CCCC(C)CC1CC1, CC[CH]C(C)CC1CC1 + [H], 4.277
- benzyl: CCCC(C)CCc1ccccc1, CC[CH]C(C)CCc1ccccc1 + [H], 4.281
- trifluoromethyl: CCCC(C)CC(F)(F)F, CC[CH]C(C)CC(F)(F)F + [H], 4.285
- hydroxy: CCCC(C)CO, CC[CH]C(C)CO + [H], 4.293
- methylsulfonyl: CCCC(C)CS(C)(=O)=O, CC[CH]C(C)CS(C)(=O)=O + [H], 4.294
- methylthio: CCCC(C)CSC, CC[CH]C(C)CSC + [H], 4.297
- methoxycarbonyl: CCCC(C)CC(=O)OC, CC[CH]C(C)CC(=O)OC + [H], 4.297
- ethynyl: C#CCC(C)CCC, C#CCC(C)[CH]CC + [H], 4.307